## Computed isomers (gas phase, 298.15 K, machine-learned potential, ±0.2 kcal/mol)

### C13H13NO4

isomer: ΔH relative to the lowest isomer listed (kcal/mol)
O=C1[C@H]([C@H]2CO2)CC[C@@H]1c1ccc([N+](=O)[O-])cc1: 1.3
O=C1[C@@H](c2ccc([N+](=O)[O-])cc2)CC[C@@H]1[C@H]1CO1: 1.3
O=C1[C@@H](c2ccc([N+](=O)[O-])cc2)CC[C@@H]1[C@@H]1CO1: 1.2
O=C1[C@H]([C@@H]2CO2)CC[C@@H]1c1ccc([N+](=O)[O-])cc1: 0.0

### C7H12N2O2

CN(/C=C\[N+](=O)[O-])CC1CC1: 6.1
CN(/C=C/[N+](=O)[O-])CC1CC1: 0.0

### C10H12N2O2

Nc1ccc([C@@H](C[C@@H]2CO2)N=O)cc1: 0.5
Nc1ccc([C@@H](C[C@H]2CO2)N=O)cc1: 0.0

### C13H22OS

C1CCC(CO[C@@H]2C[C@@H]3CS[C@H]3C2)CC1: 18.4
C1CCC(CO[C@@H]2C[C@@H]3CS[C@@H]3C2)CC1: 2.1
C1CCC(CO[C@@H]2C[C@H]3CS[C@H]3C2)CC1: 0.0

### C10H15N2P

CP(C)[C@@H]1N[C@@H]1c1ccc(N)cc1: 2.7
CP(C)[C@@H]1N[C@H]1c1ccc(N)cc1: 0.0

### C13H15NO2

C=C(C)CC(=O)/N=C\c1ccc(OC)cc1: 2.9
C=C(C)CC(=O)/N=C/c1ccc(OC)cc1: 0.0